Bond lengths and angles of C(=N/[C@H]1CCCCOCN1)/[C@H]1CCCC[C@@H]2CCCN[C@@H]2N1, computed (gas phase, atoms numbered as in the SMILES, hydrogens last):

bond	length (Å)
C1=N2	1.269
N2-C3	1.453
C3-C4	1.548
C4-C5	1.532
C5-C6	1.526
C6-C7	1.519
C7-O8	1.419
O8-C9	1.426
C9-N10	1.432
C1-C11	1.516
C11-C12	1.540
C12-C13	1.528
C13-C14	1.528
C14-C15	1.536
C15-C16	1.528
C16-C17	1.526
C17-C18	1.525
C18-C19	1.519
C19-N20	1.463
N20-C21	1.452
C21-N22	1.471
N10-C3	1.460
N22-C11	1.472
C21-C16	1.530

angle	value (degrees)
N2-C1-C11	128.8
C1-N2-C3	120.7
N2-C3-C4	110.6
N2-C3-N10	107.1
C4-C3-N10	116.6
C3-C4-C5	118.3
C4-C5-C6	117.9
C5-C6-C7	115.5
C6-C7-O8	114.7
C7-O8-C9	115.9
O8-C9-N10	113.7
C9-N10-C3	118.5
C1-C11-C12	109.9
C1-C11-N22	105.7